Conformers, computed (gas phase, atoms numbered as in the SMILES, hydrogens last, ±0.4 kJ/mol)

O=C(N[C@]1(CO)CCO1)[C@H]1CSC[C@@H]2COCC[C@H]21:

conformer: shape | energy above the lowest (kJ/mol)
1: O1-C2-N3-C4 -15°; C2-N3-C4-C5 -176°; N3-C4-C5-O6 57°; C4-C5-O6-H23 60°; O1-C2-C10-C11 -48° | 0.0
2: O1-C2-N3-C4 -4°; C2-N3-C4-C5 178°; N3-C4-C5-O6 171°; C4-C5-O6-H23 -50°; O1-C2-C10-C11 -116°; hydrogen bond O6-H···O9 2.23 Å | 14.9
3: O1-C2-N3-C4 -16°; C2-N3-C4-C5 -175°; N3-C4-C5-O6 58°; C4-C5-O6-H23 59°; O1-C2-C10-C11 -43° | 15.1
4: O1-C2-N3-C4 -17°; C2-N3-C4-C5 -180°; N3-C4-C5-O6 -67°; C4-C5-O6-H23 49°; O1-C2-C10-C11 -49° | 17.1

O=C(N[C@]1(CO)CCO1)[C@@H]1CSC[C@H]2COCC[C@@H]21:

1: O1-C2-N3-C4 -5°; C2-N3-C4-C5 59°; N3-C4-C5-O6 -87°; C4-C5-O6-H23 53°; O1-C2-C10-C11 -138°; C2 on C10 axial; C15 on C14 equatorial; C18 on C19 equatorial; C13 on C14 equatorial; C10 on C19 equatorial; hydrogen bond O6-H···O1 1.82 Å | 0.0
2: O1-C2-N3-C4 -6°; C2-N3-C4-C5 -179°; N3-C4-C5-O6 -56°; C4-C5-O6-H23 -65°; O1-C2-C10-C11 -136°; C2 on C10 axial; C15 on C14 equatorial; C18 on C19 equatorial; C13 on C14 equatorial; C10 on C19 equatorial | 7.8
3: O1-C2-N3-C4 -13°; C2-N3-C4-C5 -176°; N3-C4-C5-O6 63°; C4-C5-O6-H23 56°; O1-C2-C10-C11 -146° | 18.2
4: O1-C2-N3-C4 -13°; C2-N3-C4-C5 -174°; N3-C4-C5-O6 63°; C4-C5-O6-H23 56°; O1-C2-C10-C11 -144° | 20.7

O=C(N[C@]1(Cc2ccccc2)C[C@H]2CCS[C@H]2O1)c1ccncn1:

1: O1-C2-N3-C4 12°; C2-N3-C4-C5 60°; N3-C4-C5-C6 48°; C4-C5-C6-C7 77°; O1-C2-C19-C20 1° | 0.0
2: O1-C2-N3-C4 -11°; C2-N3-C4-C5 176°; N3-C4-C5-C6 54°; C4-C5-C6-C7 -101°; O1-C2-C19-C20 -1° | 1.5
3: O1-C2-N3-C4 6°; C2-N3-C4-C5 68°; N3-C4-C5-C6 178°; C4-C5-C6-C7 -79°; O1-C2-C19-C20 1° | 3.1
4: O1-C2-N3-C4 -5°; C2-N3-C4-C5 179°; N3-C4-C5-C6 -60°; C4-C5-C6-C7 91°; O1-C2-C19-C20 0° | 8.3
5: O1-C2-N3-C4 -8°; C2-N3-C4-C5 176°; N3-C4-C5-C6 55°; C4-C5-C6-C7 -106°; O1-C2-C19-C20 -1° | 8.8